## Torsional profiles (computed, isolated molecules, the rest relaxed at each angle, atoms numbered as in the SMILES, hydrogens last, ±0.4 kJ/mol)

### CC#CCCF

C3-C4-C5-F6 angle (degrees): torsional energy (kJ/mol)
-150: 7
-120: 16
-90: 9
-60: 4
-30: 16
0: 26
30: 16
60: 4
90: 9
120: 16
150: 7
180: 0

### CC(C)[C@@H]1CCC=C[C@@H]1C(F)(F)F

C1-C2-C4-C5 angle (degrees): torsional energy (kJ/mol)
-150: 7
-120: 18
-90: 4
-60: 14
-30: 43
0: 50
30: 19
60: 9
90: 31
120: 40
150: 15
180: 0

### c1cncc([C@@H]2CO2)c1

C4-C5-C6-C7 angle (degrees): torsional energy (kJ/mol)
-150: 1
-120: 0
-90: 5
-60: 9
-30: 9
0: 9
30: 4
60: 3
90: 7
120: 10
150: 11
180: 8

### Nc1ccc([C@H]2CC[C@@H](Cl)CC2)cc1

-150: 11
-120: 5
-90: 2
-60: 0
-30: 3
0: 5
30: 11
60: 5
90: 2
120: 0
150: 2
180: 6